Proton affinities (computed, isolated molecules, 298.15 K, machine-learned potential, ±2 kJ/mol):

N#Cc1ccc(CN)o1

ion formed: atom, proton affinity (kJ/mol)
N#Cc1ccc(C[NH3+])o1: N, 878
[NH+]#Cc1ccc(CN)o1: N, 814

NC(=O)c1ccc(N)o1

NC(=[OH+])c1ccc(N)o1: O, 926
NC(=O)c1ccc([NH3+])o1: N, 823